Calculated enthalpies of homolysis of C=CCOC(=O)C=C (gas phase, 298.15 K, ±1.9 kJ/mol)

bond: radicals formed; enthalpy of homolysis (kJ/mol)
- C-H: [CH]=CC(=O)OCC=C + [H] (hydrogen atom); 469.9
- C-H: C=[C]C(=O)OCC=C + [H] (hydrogen atom); 469.7
- C-H: [CH]=CCOC(=O)C=C + [H] (hydrogen atom); 465.6
- C-H: C=[C]COC(=O)C=C + [H] (hydrogen atom); 458.8
- C-C: C=CCO[C]=O + [CH]=C (vinyl radical); 438.0
- C-O: C=CC[O] + C=C[C]=O; 417.5
- C-C: [CH]=C (vinyl radical) + [CH2]OC(=O)C=C; 414.3
- C-H: C=C[CH]OC(=O)C=C + [H] (hydrogen atom); 347.4
- C-O: [CH2]C=C (allyl radical) + C=CC([O])=O; 310.9